Distorted molecules: calculated positions (Å), displacements from the relaxed shape (Å), forces (eV/Å, ±0.009) and work on the way back, half of force times distance (eV); atoms in the order of the SMILES, hydrogens last

CS(=O)(=O)/C=C/[C@@H]1C[C@@H]1S(C)(=O)=O:

Positions:
C1 -3.799 1.329 -0.322
S2 -2.525 0.965 0.844
O3 -2.593 -0.433 1.151
O4 -2.598 1.944 1.890
C5 -1.043 1.268 -0.041
C6 -0.259 0.251 -0.404
C7 1.044 0.452 -1.055
C8 1.568 -0.558 -2.041
C9 2.249 -0.413 -0.717
S10 2.150 -1.776 0.395
C11 1.938 -0.975 1.987
O12 0.986 -2.543 0.056
O13 3.441 -2.393 0.412
H14 -3.685 2.353 -0.665
H15 -3.738 0.622 -1.144
H16 -4.739 1.215 0.216
H17 -0.798 2.311 -0.191
H18 -0.579 -0.764 -0.192
H19 1.304 1.485 -1.243
H20 2.091 -0.196 -2.912
H21 0.978 -1.453 -2.170
H22 3.210 0.076 -0.671
H23 2.698 -0.358 2.191
H24 0.920 -0.504 1.959
H25 1.847 -1.848 2.683

Displacements:
C1 0.000 0.000 0.000
S2 0.000 0.000 0.000
O3 0.000 0.000 0.000
O4 0.000 0.000 0.000
C5 0.000 0.000 0.000
C6 0.000 0.000 0.000
C7 0.000 0.000 0.000
C8 0.000 0.000 0.000
C9 0.000 0.000 0.000
S10 0.000 0.000 0.000
C11 0.065 0.053 0.018
O12 0.000 0.000 0.000
O13 0.000 0.000 0.000
H14 0.000 0.000 0.000
H15 0.000 0.000 0.000
H16 0.000 0.000 0.000
H17 0.000 0.000 0.000
H18 0.000 0.000 0.000
H19 0.000 0.000 0.000
H20 0.000 0.000 0.000
H21 0.000 0.000 0.000
H22 0.000 0.000 0.000
H23 0.000 0.000 0.000
H24 0.000 0.000 0.000
H25 0.000 0.000 0.000

Forces:
C1 -0.007 -0.026 -0.008
S2 0.008 0.035 0.017
O3 -0.001 -0.017 0.001
O4 0.002 -0.011 -0.013
C5 0.008 -0.043 -0.011
C6 -0.008 0.024 0.026
C7 0.002 0.016 -0.014
C8 0.023 0.021 -0.015
C9 -0.078 -0.072 -0.087
S10 0.348 0.550 0.337
C11 -4.555 -3.431 -0.849
O12 0.012 0.121 0.253
O13 0.081 -0.147 -0.084
H14 -0.002 0.014 -0.003
H15 -0.006 0.013 0.010
H16 0.009 -0.002 -0.005
H17 0.004 0.011 0.000
H18 -0.002 0.004 -0.004
H19 -0.004 -0.019 0.002
H20 -0.010 -0.001 -0.006
H21 0.002 0.005 -0.003
H22 0.018 0.000 0.010
H23 2.750 2.220 0.734
H24 1.057 -0.103 0.114
H25 0.346 0.838 -0.406

Work:
C1 0.000
S2 0.000
O3 0.000
O4 0.000
C5 0.000
C6 0.000
C7 0.000
C8 0.000
C9 0.000
S10 0.000
C11 0.247
O12 0.000
O13 0.000
H14 0.000
H15 0.000
H16 0.000
H17 0.000
H18 0.000
H19 0.000
H20 0.000
H21 0.000
H22 0.000
H23 0.000
H24 0.000
H25 0.000

Sum of the work: 0.247 eV. Energy above the relaxed shape: 0.233 eV

C[S@@](=O)/C(C[Si](C)(C)C)=N\O:

Positions:
C1 1.133 -3.208 1.428
S2 -0.308 -2.136 1.072
O3 -0.489 -1.292 2.222
C4 0.658 -1.173 -0.151
C5 0.986 0.231 0.278
Si6 -0.414 1.527 -0.261
C7 -0.288 1.717 -2.111
C8 -0.078 3.064 0.690
C9 -2.097 0.793 0.215
N10 0.896 -1.572 -1.348
O11 0.459 -2.915 -1.534
H12 0.857 -3.921 2.202
H13 1.955 -2.547 1.819
H14 1.455 -3.778 0.579
H15 1.076 0.248 1.329
H16 1.910 0.530 -0.178
H17 -1.103 2.407 -2.440
H18 0.658 2.244 -2.357
H19 -0.362 0.752 -2.638
H20 -0.817 3.812 0.392
H21 0.860 3.460 0.476
H22 -0.135 2.921 1.792
H23 -2.868 1.514 -0.042
H24 -2.263 -0.095 -0.360
H25 -2.219 0.531 1.284
H26 0.625 -3.097 -2.423

Displacements:
C1 -0.013 0.005 -0.016
S2 -0.040 0.027 0.009
O3 -0.018 0.001 -0.025
C4 0.031 -0.028 0.010
C5 0.044 -0.012 0.019
Si6 0.002 0.054 -0.027
C7 0.002 -0.024 -0.035
C8 0.020 0.002 0.000
C9 -0.008 0.016 0.016
N10 0.011 -0.005 -0.010
O11 -0.005 -0.010 -0.030
H12 0.042 -0.029 -0.024
H13 0.004 0.034 0.010
H14 0.022 -0.020 0.030
H15 0.028 -0.016 -0.016
H16 0.031 -0.025 0.027
H17 -0.006 0.024 -0.006
H18 0.000 0.034 -0.012
H19 -0.009 -0.039 -0.031
H20 0.013 -0.011 -0.027
H21 -0.033 0.001 0.009
H22 0.028 0.016 0.024
H23 0.007 0.021 0.008
H24 0.030 0.044 0.001
H25 -0.065 -0.009 0.024
H26 -0.032 -0.033 0.008

Forces:
C1 0.571 0.663 0.979
S2 0.972 -1.836 -1.981
O3 -0.284 1.348 1.839
C4 -0.239 0.671 -0.384
C5 -1.272 -0.094 -1.532
Si6 0.333 -1.954 0.813
C7 -0.189 0.969 -0.158
C8 -1.602 -0.137 0.866
C9 0.516 0.618 0.593
N10 -0.013 -0.288 0.256
O11 -0.511 0.546 2.462
H12 -0.227 0.167 0.169
H13 -0.821 -0.611 -0.427
H14 0.037 0.054 -0.638
H15 0.089 0.105 1.291
H16 0.486 0.156 -0.246
H17 0.464 -0.636 0.045
H18 -0.426 -0.526 -0.014
H19 0.099 0.485 0.189
H20 -0.008 0.073 0.199
H21 1.750 0.710 -0.416
H22 -0.116 -0.032 -0.740
H23 -0.211 0.055 -0.087
H24 -0.212 -0.578 -0.385
H25 0.311 0.214 -0.557
H26 0.501 -0.144 -2.134

Work:
C1 0.010
S2 0.053
O3 0.020
C4 0.015
C5 0.042
Si6 0.063
C7 0.009
C8 0.016
C9 -0.008
N10 0.001
O11 0.038
H12 0.009
H13 0.014
H14 0.010
H15 0.010
H16 -0.002
H17 0.009
H18 0.009
H19 0.013
H20 0.003
H21 0.030
H22 0.011
H23 0.001
H24 0.016
H25 0.018
H26 0.014

Sum of the work: 0.424 eV. Energy above the relaxed shape: 0.419 eV

COC/C=C/C=N/c1ccco1:

Positions:
C1 0.758 -3.268 -3.399
O2 0.576 -2.390 -2.419
C3 -0.074 -1.334 -2.968
C4 -0.129 -0.272 -1.907
C5 0.070 -0.471 -0.543
C6 -0.129 0.636 0.370
N7 0.196 0.474 1.687
C8 -0.156 1.316 2.639
C9 0.282 1.308 3.886
C10 -0.390 2.581 4.460
C11 -0.809 3.279 3.473
O12 -0.647 2.396 2.193
H13 -0.206 -3.540 -3.944
H14 1.439 -2.831 -4.242
H15 1.384 -4.176 -2.994
H16 -0.931 -1.283 -3.338
H17 0.518 -0.686 -3.718
H18 -0.874 0.744 -2.094
H19 0.720 -1.214 -0.334
H20 -0.704 1.480 -0.031
H21 0.676 0.612 4.470
H22 -0.281 2.873 5.382
H23 -1.196 4.244 3.284

Displacements:
C1 -0.106 0.014 0.102
O2 -0.051 -0.036 0.049
C3 -0.057 -0.130 -0.018
C4 0.128 -0.036 -0.062
C5 -0.024 -0.039 0.024
C6 0.049 0.070 -0.075
N7 0.032 0.106 0.018
C8 -0.049 -0.012 0.032
C9 0.124 -0.014 -0.059
C10 -0.056 0.021 0.001
C11 0.050 0.053 0.072
O12 0.087 -0.100 -0.067
H13 -0.133 0.076 0.011
H14 -0.060 0.018 0.039
H15 0.012 -0.042 0.064
H16 0.044 0.189 0.081
H17 -0.073 0.039 0.013
H18 -0.120 0.058 0.035
H19 0.131 0.127 -0.077
H20 -0.025 -0.002 -0.160
H21 0.032 0.089 -0.003
H22 0.021 -0.036 -0.094
H23 0.141 0.062 -0.013

Forces:
C1 2.563 -3.657 -3.505
O2 -0.915 0.581 0.942
C3 8.237 5.841 3.630
C4 -3.796 2.587 2.621
C5 -0.091 3.335 -3.201
C6 -0.082 -0.947 3.504
N7 0.020 -3.205 -5.250
C8 2.415 -1.017 -1.173
C9 -3.738 4.692 1.574
C10 2.845 -4.741 -2.799
C11 -0.882 -0.638 -5.194
O12 -3.028 6.289 2.322
H13 1.095 -0.186 0.896
H14 -0.963 -0.534 1.193
H15 -1.672 1.439 -0.785
H16 -7.766 -1.677 -3.204
H17 0.060 -1.664 0.151
H18 2.316 -2.847 -0.078
H19 1.474 -2.622 1.382
H20 0.254 0.021 0.388
H21 1.681 -2.995 1.913
H22 0.326 1.518 4.833
H23 -0.351 0.426 -0.160

Work:
C1 0.340
O2 -0.036
C3 0.647
C4 0.371
C5 0.102
C6 0.167
N7 0.217
C8 0.072
C9 0.311
C10 0.131
C11 0.226
O12 0.524
H13 0.075
H14 -0.047
H15 0.065
H16 0.459
H17 0.034
H18 0.223
H19 0.123
H20 0.034
H21 0.109
H22 0.251
H23 0.010

Sum of the work: 4.408 eV. Energy above the relaxed shape: 4.619 eV

C=CC/C(Br)=N\C:

Positions:
C1 -1.280 1.518 0.281
C2 -1.497 0.394 -0.397
C3 -0.738 -0.894 -0.224
C4 0.277 -0.839 0.883
Br5 -0.492 -1.415 2.760
N6 1.476 -0.475 0.841
C7 2.016 -0.045 -0.446
H8 -1.874 2.399 0.091
H9 -0.517 1.585 1.047
H10 -2.276 0.366 -1.150
H11 -1.439 -1.706 -0.033
H12 -0.219 -1.132 -1.157
H13 1.419 0.757 -0.882
H14 3.029 0.311 -0.294
H15 2.047 -0.877 -1.151

Displacements:
C1 0.000 0.000 0.000
C2 0.000 0.000 0.000
C3 0.000 0.000 0.000
C4 0.000 0.000 0.000
Br5 -0.070 -0.053 0.170
N6 0.000 0.000 0.000
C7 0.000 0.000 0.000
H8 0.000 0.000 0.000
H9 0.000 0.000 0.000
H10 0.000 0.000 0.000
H11 0.000 0.000 0.000
H12 0.000 0.000 0.000
H13 0.000 0.000 0.000
H14 0.000 0.000 0.000
H15 0.000 0.000 0.000

Forces:
C1 -0.006 -0.034 -0.010
C2 0.038 0.061 0.056
C3 -0.229 -0.100 0.354
C4 0.339 -0.087 0.975
Br5 0.704 0.547 -1.785
N6 -0.978 -0.366 0.357
C7 0.091 0.039 -0.079
H8 0.003 0.004 -0.004
H9 -0.010 -0.006 0.005
H10 -0.009 -0.016 -0.009
H11 -0.011 -0.011 0.011
H12 0.072 -0.017 0.049
H13 -0.004 -0.016 0.031
H14 0.004 0.011 0.013
H15 -0.004 -0.009 0.035

Work:
C1 0.000
C2 0.000
C3 0.000
C4 0.000
Br5 0.191
N6 0.000
C7 0.000
H8 0.000
H9 0.000
H10 0.000
H11 0.000
H12 0.000
H13 0.000
H14 0.000
H15 0.000

Sum of the work: 0.191 eV. Energy above the relaxed shape: 0.224 eV